## Conformers, computed (gas phase, atoms numbered as in the SMILES, hydrogens last, ±0.4 kJ/mol)

### CO[C@H]1CCC[C@@H]1N

| conformer | shape | ΔE (kJ/mol) |
| --- | --- | --- |
| 1 | C1-O2-C3-C4 72°; C6-C7-N8-H20 -174° | 0.00 |
| 2 | C1-O2-C3-C4 71°; C6-C7-N8-H20 -176° | 1.18 |
| 3 | C1-O2-C3-C4 174°; C6-C7-N8-H20 -55° | 4.68 |
| 4 | C1-O2-C3-C4 142°; C6-C7-N8-H20 -64° | 10.33 |
| 5 | C1-O2-C3-C4 -69°; C6-C7-N8-H20 76° | 11.66 |

### CO[C@H]1CCC[C@@H]1P(=O)(OC)OC

| conformer | shape | ΔE (kJ/mol) |
| --- | --- | --- |
| 1 | C1-O2-C3-C4 81°; C6-C7-P8-O9 64°; C7-P8-O10-C11 -84°; C7-P8-O12-C13 174° | 0.00 |
| 2 | C1-O2-C3-C4 81°; C6-C7-P8-O9 58°; C7-P8-O10-C11 173°; C7-P8-O12-C13 -87° | 0.08 |
| 3 | C1-O2-C3-C4 82°; C6-C7-P8-O9 178°; C7-P8-O10-C11 -175°; C7-P8-O12-C13 95° | 2.43 |
| 4 | C1-O2-C3-C4 167°; C6-C7-P8-O9 57°; C7-P8-O10-C11 -100°; C7-P8-O12-C13 174° | 3.72 |
| 5 | C1-O2-C3-C4 168°; C6-C7-P8-O9 -67°; C7-P8-O10-C11 54°; C7-P8-O12-C13 165° | 4.66 |

### CO[C@H]1CCC[C@H]1SC

| conformer | shape | ΔE (kJ/mol) |
| --- | --- | --- |
| 1 | C1-O2-C3-C4 175°; C6-C7-S8-C9 -68° | 0.00 |
| 2 | C1-O2-C3-C4 83°; C6-C7-S8-C9 46° | 2.19 |
| 3 | C1-O2-C3-C4 82°; C6-C7-S8-C9 -78° | 2.70 |
| 4 | C1-O2-C3-C4 162°; C6-C7-S8-C9 64° | 3.22 |
| 5 | C1-O2-C3-C4 79°; C6-C7-S8-C9 179° | 3.82 |